# Calculated vibrations (gas phase, harmonic)

## CC(C)(C)C[C@@H](O)c1ccccc1, C12H18O

Vibrational wavenumbers, cm⁻¹: 28, 36, 76, 109, 195, 219, 240, 245, 268, 296, 300, 329, 341, 370, 400, 410, 414, 448, 534, 548, 627, 634, 713, 749, 786, 841, 864, 875, 928, 948, 950, 956, 964, 992, 1007, 1009, 1018, 1048, 1049, 1074, 1097, 1109, 1171, 1187, 1194, 1223, 1243, 1281, 1290, 1315, 1338, 1345, 1357, 1394, 1399, 1403, 1422, 1432, 1468, 1486, 1488, 1493, 1496, 1511, 1516, 1526, 1531, 1634, 1653, 3008, 3017, 3020, 3023, 3030, 3065, 3092, 3094, 3097, 3102, 3108, 3145, 3167, 3180, 3188, 3197, 3207, 3826
Zero-point energy: 720.2 kJ/mol
Entropy at 298.15 K (vibrations below 60 cm^-1 counted as 60): 474.9 J/(mol K)
Rotational constants (GHz): 1.752, 0.395, 0.378

## N#Cc1ccc(CC(=O)SCF)cc1, C10H8FNOS

Vibrational wavenumbers, cm⁻¹: 15, 22, 40, 69, 78, 128, 147, 226, 245, 305, 341, 396, 407, 426, 450, 500, 548, 554, 584, 655, 683, 715, 750, 778, 834, 854, 870, 932, 964, 975, 992, 1041, 1050, 1065, 1131, 1200, 1209, 1220, 1230, 1281, 1304, 1323, 1353, 1360, 1446, 1470, 1480, 1547, 1614, 1660, 1763, 2282, 3066, 3087, 3127, 3162, 3187, 3196, 3212, 3213
Zero-point energy: 417.3 kJ/mol
Entropy at 298.15 K (vibrations below 60 cm^-1 counted as 60): 488.3 J/(mol K)
Rotational constants (GHz): 1.667, 0.240, 0.237

## C#Cc1ccccc1C#N, C9H5N

Vibrational wavenumbers, cm⁻¹: 108, 111, 159, 181, 345, 386, 416, 460, 519, 558, 572, 603, 646, 670, 718, 751, 776, 819, 897, 978, 1010, 1056, 1116, 1180, 1208, 1233, 1299, 1311, 1479, 1517, 1611, 1643, 2172, 2282, 3195, 3205, 3214, 3220, 3462
Zero-point energy: 281.6 kJ/mol
Entropy at 298.15 K (vibrations below 60 cm^-1 counted as 60): 374.8 J/(mol K)
Rotational constants (GHz): 2.027, 1.337, 0.806

## CC(=O)Nc1ccc(CO)cn1, C8H10N2O2

Vibrational wavenumbers, cm⁻¹: 24, 29, 53, 70, 128, 156, 227, 272, 321, 330, 384, 419, 444, 516, 571, 584, 637, 650, 680, 773, 803, 870, 881, 958, 976, 992, 1001, 1021, 1042, 1059, 1060, 1148, 1200, 1238, 1252, 1277, 1314, 1335, 1361, 1405, 1424, 1434, 1476, 1496, 1504, 1519, 1560, 1632, 1653, 1762, 3025, 3056, 3101, 3132, 3166, 3172, 3177, 3258, 3624, 3833
Zero-point energy: 463.4 kJ/mol
Entropy at 298.15 K (vibrations below 60 cm^-1 counted as 60): 454.0 J/(mol K)
Rotational constants (GHz): 3.225, 0.412, 0.377

## COC(=O)[C@@]1(C(=O)N[C@@H]2CCCCNC2)C[C@H]2C[C@@H](SC)C[C@H]2C1, C18H30N2O3S

Vibrational wavenumbers, cm⁻¹: 12, 21, 32, 37, 49, 55, 63, 82, 104, 106, 118, 128, 154, 162, 171, 174, 198, 208, 239, 259, 274, 288, 314, 320, 333, 367, 379, 386, 406, 415, 459, 472, 477, 531, 554, 581, 597, 602, 636, 670, 732, 740, 748, 768, 776, 802, 818, 828, 841, 848, 860, 877, 890, 907, 928, 939, 950, 971, 975, 979, 986, 999, 1001, 1007, 1036, 1052, 1058, 1064, 1079, 1090, 1093, 1104, 1132, 1141, 1147, 1166, 1184, 1186, 1199, 1206, 1221, 1226, 1238, 1246, 1249, 1259, 1266, 1268, 1281, 1296, 1299, 1304, 1320, 1329, 1332, 1336, 1342, 1352, 1356, 1360, 1365, 1375, 1377, 1380, 1390, 1397, 1410, 1431, 1476, 1477, 1480, 1482, 1487, 1489, 1492, 1493, 1496, 1496, 1499, 1505, 1507, 1508, 1514, 1552, 1726, 1764, 2963, 2965, 3018, 3027, 3028, 3029, 3035, 3038, 3042, 3047, 3055, 3057, 3066, 3067, 3069, 3079, 3080, 3085, 3090, 3091, 3101, 3108, 3113, 3127, 3137, 3145, 3150, 3183, 3564, 3573
Zero-point energy: 1244.8 kJ/mol
Entropy at 298.15 K (vibrations below 60 cm^-1 counted as 60): 701.8 J/(mol K)
Rotational constants (GHz): 0.312, 0.122, 0.099

## COC(=O)[C@@]1(C(=O)N[C@@H]2CCCCNC2)C[C@H]2C[C@H](SC)C[C@H]2C1, C18H30N2O3S

Vibrational wavenumbers, cm⁻¹: 13, 22, 30, 39, 41, 49, 62, 79, 101, 122, 135, 142, 161, 173, 179, 189, 204, 230, 234, 245, 268, 296, 304, 333, 354, 365, 380, 394, 405, 439, 443, 455, 462, 488, 553, 567, 585, 657, 688, 712, 713, 731, 739, 754, 784, 803, 808, 814, 824, 832, 860, 864, 876, 892, 908, 928, 946, 950, 968, 973, 981, 990, 997, 1001, 1022, 1035, 1040, 1057, 1072, 1087, 1097, 1106, 1129, 1142, 1156, 1176, 1180, 1185, 1203, 1207, 1208, 1216, 1221, 1246, 1252, 1262, 1274, 1284, 1285, 1296, 1306, 1311, 1317, 1331, 1332, 1337, 1346, 1352, 1357, 1366, 1368, 1370, 1375, 1380, 1386, 1402, 1406, 1411, 1478, 1478, 1481, 1484, 1487, 1489, 1493, 1494, 1496, 1499, 1503, 1504, 1509, 1515, 1517, 1570, 1736, 1748, 3013, 3026, 3028, 3032, 3040, 3041, 3048, 3053, 3054, 3056, 3062, 3065, 3068, 3070, 3074, 3076, 3078, 3085, 3088, 3090, 3103, 3109, 3116, 3133, 3136, 3143, 3150, 3184, 3522, 3601
Zero-point energy: 1245.6 kJ/mol
Entropy at 298.15 K (vibrations below 60 cm^-1 counted as 60): 695.4 J/(mol K)
Rotational constants (GHz): 0.421, 0.122, 0.119